Acidities, computed (isolated molecules, 298.15 K, ±2 kJ/mol):

C#Cc1nc(N)c[nH]1

{"ion_formed": "C#Cc1nc(N)c[n-]1", "atom": "N", "deprotonation_enthalpy_kj_per_mol": 1436}
{"ion_formed": "[C-]#Cc1nc(N)c[nH]1", "atom": "C", "deprotonation_enthalpy_kj_per_mol": 1536}
{"ion_formed": "C#Cc1nc([NH-])c[nH]1", "atom": "N", "deprotonation_enthalpy_kj_per_mol": 1555}

CO[SiH2]c1ccc(N)cc1

{"ion_formed": "CO[SiH2]c1ccc([NH-])cc1", "atom": "N", "deprotonation_enthalpy_kj_per_mol": 1493}

CC(=O)C=CCC#N

{"ion_formed": "CC(=O)C=C[CH-]C#N", "atom": "C", "deprotonation_enthalpy_kj_per_mol": 1396}
{"ion_formed": "[CH2-]C(=O)C=CCC#N", "atom": "C", "deprotonation_enthalpy_kj_per_mol": 1479}

O=C(CO)ON=CF

{"ion_formed": "O=C([CH-]O)ON=CF", "atom": "C", "deprotonation_enthalpy_kj_per_mol": 1513}
{"ion_formed": "O=C(C[O-])ON=CF", "atom": "O", "deprotonation_enthalpy_kj_per_mol": 1531}

CCC=Cc1cccc(CN)c1

{"ion_formed": "CCC=Cc1cccc(C[NH-])c1", "atom": "N", "deprotonation_enthalpy_kj_per_mol": 1631}

CC(C)(C)CC(=O)OCBr

{"ion_formed": "CC(C)(C)[CH-]C(=O)OCBr", "atom": "C", "deprotonation_enthalpy_kj_per_mol": 1507}

COc1oncc1CO

{"ion_formed": "COc1oncc1C[O-]", "atom": "O", "deprotonation_enthalpy_kj_per_mol": 1517}

O=C(CC(=O)[N+](=O)[O-])C1CC1

{"ion_formed": "O=C([CH-]C(=O)[N+](=O)[O-])C1CC1", "atom": "C", "deprotonation_enthalpy_kj_per_mol": 1332}
{"ion_formed": "O=C(CC(=O)[N+](=O)[O-])[C-]1CC1", "atom": "C", "deprotonation_enthalpy_kj_per_mol": 1514}